# Bond lengths and angles, calculated (isolated molecules, atoms numbered as in the SMILES, hydrogens last)

## C=C[C@@H](O/C=C\c1ccc(C#N)cc1)[S@](C)=O

bond	length (Å)
C1=C2	1.331
C2-C3	1.489
C3-O4	1.399
O4-C5	1.365
C5=C6	1.339
C6-C7	1.459
C7:C8	1.403
C8:C9	1.384
C9:C10	1.396
C10-C11	1.433
C11#N12	1.159
C10:C13	1.396
C13:C14	1.386
C3-S15	1.856
S15-C16	1.792
S15=O17	1.483
C14:C7	1.404

angle	value (degrees)
C1-C2-C3	124.3
C2-C3-O4	110.9
C2-C3-S15	109.9
O4-C3-S15	111.9
C3-O4-C5	116.4
O4-C5-C6	122.7
C5-C6-C7	129.4
C6-C7-C8	117.8
C6-C7-C14	124.2
C8-C7-C14	118.0
C7-C8-C9	121.6
C8-C9-C10	119.6
C9-C10-C11	120.2
C9-C10-C13	119.7

## Cc1ccc(-c2ccc(C(=O)O)o2)cc1

bond	length (Å)
C1-C2	1.501
C2:C3	1.394
C3:C4	1.388
C4:C5	1.396
C5-C6	1.455
C6:C7	1.369
C7:C8	1.419
C8:C9	1.363
C9-C10	1.458
C10=O11	1.203
C10-O12	1.351
C9:O13	1.357
C5:C14	1.397
C14:C15	1.386
C15:C2	1.396
O13:C6	1.355

angle	value (degrees)
C1-C2-C3	121.0
C1-C2-C15	120.9
C3-C2-C15	118.1
C2-C3-C4	121.3
C3-C4-C5	120.2
C4-C5-C6	120.8
C4-C5-C14	118.9
C6-C5-C14	120.4
C5-C6-C7	133.1
C5-C6-O13	116.9
C7-C6-O13	110.0
C6-C7-C8	106.4
C7-C8-C9	106.0
C8-C9-C10	132.8

## O=C(O)[C@@]1(O)C[C@@H]2C[C@@]3(N/C=N/O)NCCC[C@H]3N[C@@H]2CN1

bond	length (Å)
O1=C2	1.206
C2-O3	1.339
C2-C4	1.537
C4-O5	1.418
C4-C6	1.528
C6-C7	1.523
C7-C8	1.529
C8-C9	1.528
C9-N10	1.474
N10-C11	1.367
C11=N12	1.281
N12-O13	1.422
C9-N14	1.448
N14-C15	1.458
C15-C16	1.518
C16-C17	1.522
C17-C18	1.530
C18-N19	1.465
N19-C20	1.459
C20-C21	1.532
C21-N22	1.456
N22-C4	1.442
C20-C7	1.543
C18-C9	1.539

angle	value (degrees)
O1-C2-O3	122.9
O1-C2-C4	124.9
O3-C2-C4	112.2
C2-C4-O5	108.6
C2-C4-C6	109.9
C2-C4-N22	107.5
O5-C4-C6	107.5
O5-C4-N22	110.4
C6-C4-N22	112.9
C4-C6-C7	110.1
C6-C7-C8	111.0
C6-C7-C20	110.2
C8-C7-C20	111.5
C7-C8-C9	111.4